Calculated enthalpies of isomers (isolated molecules, 298.15 K)

C11H15N (±2 kJ/mol)

isomer	enthalpy above the lowest of these (kJ/mol)
CC(C)c1ccc(C2CC2)nc1	40
C=Cc1cccc(C(C)(C)C)n1	0
C=Cc1ccc(C(C)(C)C)cn1	12
CC(C)c1cccc(C2CC2)n1	34
CC(C)c1ccc(C2CC2)cn1	45
C=Cc1ccc(C(C)(C)C)nc1	8

C8H14O3 (±0.9 kJ/mol)

isomer	enthalpy above the lowest of these (kJ/mol)
CC(=O)O/C=C(\O)CC(C)C	0
CC(=O)O/C=C(/O)CC(C)C	14

C9H9ClO (±2 kJ/mol)

isomer	enthalpy above the lowest of these (kJ/mol)
COc1ccc(/C=C/Cl)cc1	93
Cl[C@H]1CCC=C1c1ccco1	82
Cl[C@H](c1ccccc1)[C@@H]1CO1	120
Cc1ccc(C(=O)CCl)cc1	0
CO/C=C/c1ccc(Cl)cc1	90
ClCc1ccc([C@H]2CO2)cc1	115
OC/C=C/c1cccc(Cl)c1	64
O/C(=C\Cl)Cc1ccccc1	38
C=Cc1cccc(Cl)c1OC	106
C=Cc1cccc(OC)c1Cl	102
C#CCC(=O)/C(=C/C=C)CCl	278
O=CCCc1cccc(Cl)c1	21

C12H11ClF2O (±1.1 kJ/mol)

isomer	enthalpy above the lowest of these (kJ/mol)
C=C[C@H](O/C=C\c1ccc(Cl)cc1)C(F)F	1
C=C[C@H](O/C=C/c1ccc(Cl)cc1)C(F)F	0

C9H7F3O2 (±3 kJ/mol)

isomer	enthalpy above the lowest of these (kJ/mol)
CC(=O)Oc1ccccc1C(F)(F)F	15
COC(=O)c1ccc(C(F)(F)F)cc1	10
CC(=O)c1ccc(C(F)(F)F)cc1O	0
CC(=O)c1cccc(OC(F)(F)F)c1	41
CC(=O)Oc1ccc(C(F)(F)F)cc1	10
CC(=O)Oc1cccc(C(F)(F)F)c1	12
COC(=O)c1cccc(C(F)(F)F)c1	10
COC(=O)c1ccccc1C(F)(F)F	32

C11H14F3N3O4S (±1.3 kJ/mol)

isomer	enthalpy above the lowest of these (kJ/mol)
COc1nnc([C@H](NC(=O)[C@]2(C)CCCS2)OC(F)(F)F)o1	0
COc1nnc([C@H](NC(=O)[C@@]2(C)CCCS2)OC(F)(F)F)o1	5

C7H16FP (±1.7 kJ/mol)

isomer	enthalpy above the lowest of these (kJ/mol)
CC(C)[C@H](F)CP(C)C	0
CC(C)C[C@H](F)P(C)C	13

C6H8F4O (±0.9 kJ/mol)

isomer	enthalpy above the lowest of these (kJ/mol)
F[C@H]1CCC[C@@H]1OC(F)(F)F	0
F[C@H]1CCC[C@H]1OC(F)(F)F	6